Conformers, calculated (gas phase, atoms numbered as in the SMILES, hydrogens last, machine-learned potential, ±0.4 kJ/mol):

C1C[C@@H]2CS[C@@H](CN[C@H]3CCSC[C@H]4SCC[C@H]34)C[C@H]2C1

| conformer | shape | energy above the lowest (kJ/mol) |
| --- | --- | --- |
| 1 | S5-C6-C7-N8 68°; C6-C7-N8-C9 -180°; C7-N8-C9-C10 68°; C2 on C3 equatorial; C7 on C6 equatorial; C21 on C20 equatorial | 0.00 |
| 2 | S5-C6-C7-N8 179°; C6-C7-N8-C9 68°; C7-N8-C9-C10 59°; C2 on C3 equatorial; C7 on C6 equatorial; C21 on C20 equatorial | 3.62 |
| 3 | S5-C6-C7-N8 68°; C6-C7-N8-C9 -174°; C7-N8-C9-C10 62°; C2 on C3 equatorial; C7 on C6 equatorial; C21 on C20 equatorial | 7.30 |
| 4 | S5-C6-C7-N8 -56°; C6-C7-N8-C9 163°; C7-N8-C9-C10 66°; C2 on C3 equatorial; C7 on C6 equatorial; C21 on C20 equatorial | 7.83 |
| 5 | S5-C6-C7-N8 68°; C6-C7-N8-C9 -173°; C7-N8-C9-C10 111°; C2 on C3 equatorial; C7 on C6 equatorial; C21 on C20 equatorial | 7.92 |

C1C[C@@H]2CS[C@H](CN[C@@H]3CCSC[C@@H]4SCC[C@@H]43)C[C@H]2C1

| conformer | shape | energy above the lowest (kJ/mol) |
| --- | --- | --- |
| 1 | S5-C6-C7-N8 61°; C6-C7-N8-C9 -173°; C7-N8-C9-C10 -83°; C2 on C3 equatorial; C7 on C6 axial; C21 on C20 equatorial | 0.00 |
| 2 | S5-C6-C7-N8 62°; C6-C7-N8-C9 -174°; C7-N8-C9-C10 -78°; C2 on C3 equatorial; C7 on C6 axial; C21 on C20 equatorial | 4.61 |
| 3 | S5-C6-C7-N8 178°; C6-C7-N8-C9 167°; C7-N8-C9-C10 -178°; C2 on C3 equatorial; C7 on C6 axial; C21 on C20 equatorial | 12.76 |
| 4 | S5-C6-C7-N8 54°; C6-C7-N8-C9 -103°; C7-N8-C9-C10 -76°; C2 on C3 equatorial; C7 on C6 axial; C21 on C20 equatorial | 13.56 |
| 5 | S5-C6-C7-N8 -58°; C6-C7-N8-C9 -172°; C7-N8-C9-C10 71°; C2 on C3 equatorial; C7 on C6 axial; C21 on C20 equatorial | 22.26 |